Conformers, calculated (isolated molecules, atoms numbered as in the SMILES, hydrogens last, ±0.4 kJ/mol)

**N#Cc1ccc(C[C@@H](Cl)C#N)cc1**

| conformer | shape | relative energy (kJ/mol) |
| --- | --- | --- |
| 1 | C5-C6-C7-C8 90°; C6-C7-C8-Cl9 173° | 0.0 |
| 2 | C5-C6-C7-C8 95°; C6-C7-C8-Cl9 -62° | 0.9 |
| 3 | C5-C6-C7-C8 81°; C6-C7-C8-Cl9 65° | 1.8 |

**N#Cc1ccc(C[C@@H](Cl)C2CC2)cc1**

| conformer | shape | relative energy (kJ/mol) |
| --- | --- | --- |
| 1 | C5-C6-C7-C8 98°; C6-C7-C8-Cl9 173°; C7-C8-C10-C11 90° | 0.0 |
| 2 | C5-C6-C7-C8 80°; C6-C7-C8-Cl9 65°; C7-C8-C10-C11 88° | 0.7 |
| 3 | C5-C6-C7-C8 90°; C6-C7-C8-Cl9 -69°; C7-C8-C10-C11 83° | 0.7 |
| 4 | C5-C6-C7-C8 81°; C6-C7-C8-Cl9 65°; C7-C8-C10-C11 -82° | 4.6 |
| 5 | C5-C6-C7-C8 90°; C6-C7-C8-Cl9 -67°; C7-C8-C10-C11 -88° | 5.2 |

**N#Cc1ccc(C[C@@H](Cl)CC(=O)O)cc1**

| conformer | shape | relative energy (kJ/mol) |
| --- | --- | --- |
| 1 | C5-C6-C7-C8 79°; C6-C7-C8-Cl9 69°; C7-C8-C10-C11 72°; C8-C10-C11-O12 7°; C10-C11-O13-H23 -178° | 0.0 |
| 2 | C5-C6-C7-C8 82°; C6-C7-C8-Cl9 -74°; C7-C8-C10-C11 64°; C8-C10-C11-O12 5°; C10-C11-O13-H23 -179° | 0.5 |
| 3 | C5-C6-C7-C8 100°; C6-C7-C8-Cl9 175°; C7-C8-C10-C11 -63°; C8-C10-C11-O12 58°; C10-C11-O13-H23 -180° | 2.3 |
| 4 | C5-C6-C7-C8 108°; C6-C7-C8-Cl9 174°; C7-C8-C10-C11 169°; C8-C10-C11-O12 -33°; C10-C11-O13-H23 178° | 3.3 |
| 5 | C5-C6-C7-C8 77°; C6-C7-C8-Cl9 64°; C7-C8-C10-C11 170°; C8-C10-C11-O12 -32°; C10-C11-O13-H23 178° | 4.8 |